Calculated bond lengths and angles of C=CC/C=C\C=O (isolated molecules, atoms numbered as in the SMILES, hydrogens last)

bond,length (Å)
C1=C2,1.332
C2-C3,1.506
C3-C4,1.497
C4=C5,1.341
C5-C6,1.468
C6=O7,1.213

angle,value (degrees)
C1-C2-C3,125.3
C2-C3-C4,113.4
C3-C4-C5,127.4
C4-C5-C6,124.6
C5-C6-O7,122.8